# Reaction energies (computed, gas phase, 298.15 K, ±0.5 kcal/mol)

{"reaction": "CC(=O)ON=C[N+](=O)[O-] + ClCl ⇌ O=C(CCl)ON=C[N+](=O)[O-] + Cl", "type": "chlorination of a saturated carbon", "reaction_enthalpy_kcal_per_mol": -21.4, "gibbs_energy_of_reaction_kcal_per_mol": -20.9, "log10_k": 15.3}
{"reaction": "CC=CBr + Br ⇌ CC(Br)CBr", "type": "addition of hydrogen bromide to the C=C bond", "reaction_enthalpy_kcal_per_mol": -18.7, "gibbs_energy_of_reaction_kcal_per_mol": -7.6, "log10_k": 5.6}